Computed loss of water by substituent (isolated molecules, 298.15 K, ±0.5 kcal/mol)

substituent: molecule, product, reaction enthalpy (kcal/mol)
acetyl: CC(=O)C(N)(O)CCC#N, CC(=O)C(N)=CCC#N + O, 10.0
H: N#CCCC(N)O, N#CCC=CN + O, 12.3
nitro: N#CCCC(N)(O)[N+](=O)[O-], N#CCC=C(N)[N+](=O)[O-] + O, 17.7
hydroxy: N#CCCC(N)(O)O, N#CCC=C(N)O + O, 18.5
fluoro: N#CCCC(N)(O)F, N#CCC=C(N)F + O, 22.5